Calculated reaction thermochemistry (isolated molecules, 298.15 K, ±0.6 kcal/mol)

| reaction | reaction enthalpy (kcal/mol) | Gibbs energy of reaction (kcal/mol) |
| --- | --- | --- |
| CSC(C)(C)CN(C)C + chlorine, ClCl = CSC(C)(CCl)CN(C)C + hydrogen chloride, Cl | -28.4 | -27.5 |
| CSC(C)(C)CN(C)C + methane, C = ethane, CC + CSC(C)CN(C)C | 3.7 | 2.2 |
| CSC(C)(C)CN(C)C + methane, C = CCN(C)C + CSC(C)C | 3.3 | 0.6 |
| CSC(C)(C)CN(C)C + hydrogen peroxide, OO = CN(C)CC(C)(C)S(C)=O + water, O | -53.5 | -51.6 |
| CSC(C)(C)CN(C)C + chlorine, ClCl = CSC(C)(C)C(Cl)N(C)C + hydrogen chloride, Cl | -33.4 | -32.3 |